Computed proton affinities of NCCC(F)S (gas phase, 298.15 K, ±0.4 kcal/mol)

ion formed: atom | proton affinity (kcal/mol)
- [NH3+]CCC(F)S: N | 221.1
- NCCC(F)[SH2+]: S | 186.6